One bond to hydrogen stretched or pressed: calculated positions (Å) and forces (eV/Å, ±0.009); atoms in the order of the SMILES, hydrogens last

molecule                         bond     relaxed length (Å)  length (Å)  force on H, away from its neighbour (eV/Å)  energy above the relaxed shape (eV)
COc1ccc(CCCP(C)C)cc1             C12–H29  1.090               1.308       -3.955                                      0.527
N#Cc1ccc([C@H](NCl)C(=O)O)cc1    C4–H15   1.080               0.994       3.921                                       0.155
CCC(=O)C(=O)CC                   C1–H11   1.088               0.958       6.422                                       0.368
C1CC(C[SiH2]C2CC2)C1             C8–H22   1.078               0.949       6.715                                       0.383
O=C(OO)c1ccccn1                  C8–H14   1.081               0.994       3.889                                       0.153
C[Si](C)(C)C[C@](O)(C#N)c1cccs1  C1–H16   1.090               1.308       -3.929                                      0.524
CCC/C=C/N=[N+]=[N-]              C1–H10   1.091               1.309       -3.911                                      0.523

COc1ccc(CCCP(C)C)cc1

atom x y z Fx Fy Fz
C1 2.153 2.437 3.973 -0.022 -0.013 -0.002
O2 1.050 2.963 3.263 0.003 -0.015 -0.009
C3 0.350 2.090 2.486 -0.001 0.043 0.009
C4 -0.734 2.633 1.791 0.012 -0.027 -0.002
C5 -1.504 1.824 0.975 -0.013 0.032 -0.003
C6 -1.227 0.461 0.826 -0.012 -0.009 0.001
C7 -2.046 -0.393 -0.103 0.008 0.001 -0.016
C8 -1.701 -0.155 -1.579 -0.015 -0.020 0.030
C9 -0.239 -0.435 -1.922 0.072 0.016 -0.052
P10 0.276 -2.189 -1.662 0.037 -0.170 0.002
C11 -0.522 -2.957 -3.128 0.000 -0.012 -0.009
C12 1.991 -2.057 -2.306 1.292 -3.146 -0.231
C13 -0.148 -0.060 1.528 0.016 -0.011 0.000
C14 0.644 0.738 2.356 -0.020 -0.014 -0.008
H15 2.583 3.270 4.519 0.001 0.006 0.008
H16 1.837 1.664 4.676 0.012 0.009 -0.006
H17 2.900 2.024 3.293 0.000 -0.001 0.000
H18 -0.952 3.684 1.911 0.001 0.003 0.000
H19 -2.344 2.257 0.445 0.003 -0.004 0.002
H20 -3.107 -0.181 0.045 0.007 -0.005 -0.003
H21 -1.890 -1.444 0.143 -0.006 0.008 0.002
H22 -2.354 -0.771 -2.202 0.003 0.002 0.004
H23 -1.925 0.884 -1.829 0.000 0.009 -0.003
H24 -0.038 -0.162 -2.962 -0.007 0.007 0.010
H25 0.409 0.183 -1.294 -0.009 0.003 0.000
H26 -0.159 -3.978 -3.241 0.005 0.015 0.005
H27 -1.601 -3.005 -2.986 -0.009 0.013 0.003
H28 -0.307 -2.401 -4.043 -0.001 -0.007 0.014
H29 2.515 -3.251 -2.403 -1.559 3.624 0.285
H30 2.598 -1.479 -1.610 0.103 -0.164 0.006
H31 2.020 -1.576 -3.285 0.085 -0.171 -0.047
H32 0.090 -1.112 1.426 -0.002 0.004 0.004
H33 1.471 0.293 2.886 0.013 -0.006 0.005

N#Cc1ccc([C@H](NCl)C(=O)O)cc1

atom x y z Fx Fy Fz
N1 2.554 2.126 4.014 -0.013 -0.011 -0.015
C2 1.935 1.650 3.158 0.018 0.006 0.008
C3 1.169 1.062 2.097 -0.092 0.006 -0.018
C4 1.808 0.308 1.113 -3.739 0.506 -0.111
C5 1.064 -0.251 0.085 -0.090 0.006 -0.027
C6 -0.317 -0.065 0.033 0.026 -0.006 0.002
C7 -1.143 -0.707 -1.060 -0.015 0.006 -0.021
N8 -1.265 -2.130 -0.751 0.013 -0.024 0.005
Cl9 -2.335 -2.874 -1.916 0.005 0.004 0.006
C10 -0.488 -0.464 -2.412 -0.031 0.018 0.024
O11 0.360 -1.174 -2.882 0.028 -0.025 -0.018
O12 -0.939 0.655 -2.992 0.004 0.007 -0.005
C13 -0.949 0.684 1.023 -0.005 -0.014 -0.035
C14 -0.214 1.252 2.052 0.038 0.008 0.034
H15 2.793 0.179 1.153 3.885 -0.512 0.150
H16 1.562 -0.823 -0.687 0.002 0.006 0.007
H17 -2.141 -0.276 -1.066 0.000 0.001 0.002
H18 -0.367 -2.567 -0.954 -0.017 0.009 0.003
H19 -0.450 0.762 -3.818 0.001 0.002 0.000
H20 -2.020 0.824 0.988 -0.007 0.001 0.001
H21 -0.699 1.838 2.818 -0.008 0.004 0.005

CCC(=O)C(=O)CC

atom x y z Fx Fy Fz
C1 2.825 0.726 1.325 -2.128 -1.193 -5.597
C2 1.337 0.445 1.380 -0.051 -0.051 -0.099
C3 0.753 0.147 0.028 0.019 0.011 0.007
O4 1.393 0.143 -1.000 -0.016 -0.005 0.001
C5 -0.751 -0.167 -0.022 0.007 -0.011 -0.027
O6 -1.386 -0.183 1.008 -0.022 0.009 0.027
C7 -1.335 -0.445 -1.378 -0.010 -0.011 -0.003
C8 -2.828 -0.713 -1.330 0.019 -0.003 0.016
H9 3.036 1.577 0.682 -0.032 -0.026 -0.095
H10 3.366 -0.127 0.922 -0.036 -0.016 -0.101
H11 3.163 0.914 2.201 2.243 1.262 5.884
H12 0.774 1.282 1.800 0.006 0.009 0.008
H13 1.100 -0.400 2.031 0.011 0.014 -0.003
H14 -1.089 0.402 -2.021 0.001 0.008 -0.009
H15 -0.782 -1.285 -1.803 -0.002 0.004 0.000
H16 -3.206 -0.926 -2.327 -0.005 0.001 -0.008
H17 -3.049 -1.561 -0.686 -0.003 0.004 -0.002
H18 -3.364 0.147 -0.933 -0.001 -0.004 0.003

C1CC(C[SiH2]C2CC2)C1

atom x y z Fx Fy Fz
C1 0.164 -1.228 2.817 -0.003 0.018 -0.001
C2 0.856 -0.455 1.674 0.030 0.011 0.005
C3 -0.547 -0.066 1.149 -0.007 -0.025 0.016
C4 -0.754 1.312 0.545 0.016 0.046 0.018
Si5 0.183 1.570 -1.056 -0.027 -0.036 -0.017
C6 -0.290 0.305 -2.319 0.038 -0.013 0.070
C7 0.417 -1.038 -2.315 0.019 0.071 0.062
C8 0.684 -0.066 -3.417 2.558 1.331 5.854
C9 -1.095 -0.371 2.563 -0.005 0.021 0.010
H10 0.616 -1.191 3.805 0.001 0.001 -0.005
H11 -0.006 -2.268 2.542 -0.002 -0.009 -0.003
H12 1.375 0.427 2.054 -0.007 -0.013 -0.004
H13 1.526 -0.999 1.011 -0.004 0.002 0.001
H14 -0.893 -0.838 0.457 -0.001 -0.002 -0.004
H15 -0.447 2.077 1.267 -0.004 -0.021 -0.018
H16 -1.817 1.482 0.352 -0.006 -0.001 0.003
H17 1.640 1.418 -0.831 0.013 0.003 0.004
H18 -0.068 2.940 -1.561 0.000 0.004 0.001
H19 -1.332 0.263 -2.610 -0.009 -0.003 -0.016
H20 1.196 -1.195 -1.582 -0.012 -0.003 0.006
H21 -0.173 -1.913 -2.542 -0.010 -0.016 -0.018
H22 0.324 -0.257 -4.274 -2.582 -1.358 -6.048
H23 1.645 0.430 -3.429 0.009 0.008 0.093
H24 -1.084 0.534 3.174 0.001 -0.016 -0.006
H25 -2.071 -0.845 2.646 -0.004 0.000 -0.003

O=C(OO)c1ccccn1

atom x y z Fx Fy Fz
O1 -0.244 0.422 -2.585 -0.005 -0.006 0.002
C2 -0.710 -0.129 -1.614 0.021 0.021 0.002
O3 -1.810 -0.889 -1.672 -0.024 -0.006 -0.024
O4 -2.306 -0.922 -3.019 -0.009 -0.020 0.028
C5 -0.141 -0.044 -0.239 -0.003 -0.016 0.014
C6 1.009 0.716 -0.061 0.019 0.026 -0.035
C7 1.542 0.799 1.218 -0.053 -0.025 -0.064
C8 0.904 0.122 2.247 -1.317 -0.132 -3.490
C9 -0.242 -0.613 1.957 0.005 0.017 -0.081
N10 -0.768 -0.703 0.737 -0.022 -0.018 0.017
H11 -1.641 -0.358 -3.466 0.017 0.018 -0.013
H12 1.454 1.216 -0.907 -0.004 -0.003 0.003
H13 2.434 1.378 1.405 0.009 0.006 0.007
H14 1.252 0.156 3.178 1.357 0.126 3.642
H15 -0.761 -1.154 2.738 0.006 0.011 -0.008

C[Si](C)(C)C[C@](O)(C#N)c1cccs1

atom x y z Fx Fy Fz
C1 -0.603 -2.777 -1.669 0.913 0.415 -3.220
Si2 0.031 -1.371 -0.614 0.089 0.085 -0.156
C3 1.885 -1.259 -0.762 0.003 -0.007 0.027
C4 -0.468 -1.665 1.159 -0.035 -0.093 -0.023
C5 -0.833 0.175 -1.303 -0.017 0.017 0.001
C6 -0.372 1.575 -0.880 0.011 -0.008 -0.016
O7 -1.268 2.573 -1.353 0.004 0.005 -0.012
C8 0.976 1.834 -1.448 0.002 -0.002 -0.002
N9 2.011 2.023 -1.926 -0.008 -0.001 0.003
C10 -0.307 1.729 0.613 0.016 0.005 0.019
C11 0.796 1.793 1.418 -0.008 0.005 -0.001
C12 0.460 1.835 2.799 0.000 0.005 -0.011
C13 -0.889 1.808 3.003 0.006 -0.004 0.002
S14 -1.758 1.740 1.531 -0.011 -0.007 0.006
H15 -0.205 -3.731 -1.318 0.060 -0.011 -0.194
H16 -0.252 -2.633 -2.921 -1.064 -0.452 3.755
H17 -1.693 -2.840 -1.630 0.039 0.010 -0.200
H18 2.198 -1.041 -1.783 -0.005 -0.004 -0.011
H19 2.329 -2.212 -0.468 -0.002 0.004 -0.006
H20 2.304 -0.486 -0.119 -0.002 0.001 0.009
H21 -0.120 -0.875 1.825 0.013 0.027 0.000
H22 -1.553 -1.733 1.256 0.007 0.006 0.008
H23 -0.044 -2.610 1.508 -0.007 0.018 -0.003
H24 -0.795 0.122 -2.397 0.004 -0.016 0.018
H25 -1.888 0.102 -1.017 -0.002 0.000 -0.003
H26 -1.450 2.390 -2.280 -0.003 0.000 0.013
H27 1.805 1.813 1.033 -0.001 -0.001 0.001
H28 1.183 1.896 3.596 0.000 -0.001 -0.001
H29 -1.421 1.850 3.939 -0.004 0.002 0.002

CCC/C=C/N=[N+]=[N-]

atom x y z Fx Fy Fz
C1 -0.781 -0.596 2.692 -2.242 -2.390 -0.290
C2 0.127 -0.608 1.471 -0.209 -0.202 -0.036
C3 -0.650 -0.369 0.177 0.008 0.016 0.004
C4 0.224 -0.391 -1.033 0.016 -0.014 0.000
C5 0.398 0.664 -1.827 0.016 -0.004 -0.017
N6 1.256 0.588 -2.953 -0.007 -0.008 0.014
N7 1.351 1.626 -3.614 0.004 0.025 -0.015
N8 1.521 2.514 -4.300 -0.002 -0.013 0.005
H9 -0.220 -0.768 3.609 -0.134 -0.156 -0.013
H10 -1.697 -1.526 2.601 2.726 2.790 0.289
H11 -1.291 0.362 2.785 -0.163 -0.119 -0.019
H12 0.897 0.159 1.569 -0.010 0.035 0.050
H13 0.649 -1.566 1.403 -0.001 0.025 0.007
H14 -1.170 0.591 0.238 0.004 -0.005 -0.001
H15 -1.423 -1.138 0.086 0.009 -0.001 0.018
H16 0.759 -1.305 -1.266 -0.009 0.009 0.006
H17 -0.103 1.609 -1.651 -0.005 0.011 -0.002